Calculated reaction enthalpies from bond strengths (isolated molecules, 298.15 K, bond dissociation enthalpies in kcal/mol, machine-learned potential, ±0.5 kcal/mol):

CC(=O)C1CCCC(C)C1 + hydrogen fluoride (F) → fluoromethane (CF) + acetylcyclohexane (CC(=O)C1CCCCC1); broken C-C in CC(=O)C1CCCC(C)C1 89.2, F-H in hydrogen fluoride (F) 136.3; formed C-F in fluoromethane (CF) 110.3, C-H in acetylcyclohexane (CC(=O)C1CCCCC1) 98.7; ΔH 225.5 - 209.0 = 16.5 kcal/mol